**Reaction energies (calculated, isolated molecules, 298.15 K, ±1.8 to 4 kJ/mol)**

reaction: type, ΔH (kJ/mol), ΔG (kJ/mol)
- FC(F)CN(c1ccccc1)C1CCCO1 + chlorine (ClCl) -> FC(F)CN(c1ccccc1)C1CC(Cl)CO1 + hydrogen chloride (Cl): chlorination of a saturated carbon, -124, -120
- FC(F)CN(c1ccccc1)C1CCCO1 + chlorine (ClCl) -> FC(F)CN(c1ccccc1Cl)C1CCCO1 + hydrogen chloride (Cl): chlorination of the aromatic ring, -121, -119
- FC(F)CN(c1ccccc1)C1CCCO1 + methane (C) -> CCN(c1ccccc1)C1CCCO1 + FCF: exchange of groups with methane, 37, 27
- FC(F)CN(c1ccccc1)C1CCCO1 + chlorine (ClCl) -> FC(F)CN(c1cccc(Cl)c1)C1CCCO1 + hydrogen chloride (Cl): chlorination of the aromatic ring, -123, -121
- CCNCCl + chlorine (ClCl) -> CC(Cl)NCCl + hydrogen chloride (Cl): chlorination of a saturated carbon, -133, -130
- CCNCCl + water (O) -> CCNCO + hydrogen chloride (Cl): exchange of chlorine for hydroxyl, 27, 29
- CCNCCl + chlorine (ClCl) -> CCNC(Cl)Cl + hydrogen chloride (Cl): chlorination of a saturated carbon, -111, -109
- CCNCCl + methane (C) -> ethane (CC) + CNCCl: exchange of groups with methane, 19, 16
- CC(=O)Oc1cc(C(C)=O)cc(C(F)(F)F)c1 + chlorine (ClCl) -> CC(=O)Oc1cc(C(=O)CCl)cc(C(F)(F)F)c1 + hydrogen chloride (Cl): chlorination of a saturated carbon, -100, -95
- CC(=O)Oc1cc(C(C)=O)cc(C(F)(F)F)c1 + chlorine (ClCl) -> CC(=O)c1cc(OC(=O)CCl)cc(C(F)(F)F)c1 + hydrogen chloride (Cl): chlorination of a saturated carbon, -93, -89
- CC(=O)Oc1cc(C(C)=O)cc(C(F)(F)F)c1 + methanol (CO) -> COC(C)(O)c1cc(OC(C)=O)cc(C(F)(F)F)c1: addition of methanol to the carbonyl group, -35, 21
- CC(=O)Oc1cc(C(C)=O)cc(C(F)(F)F)c1 + nitric acid (O[N+](=O)[O-]) -> CC(=O)Oc1cc(C(C)=O)c([N+](=O)[O-])c(C(F)(F)F)c1 + water (O): nitration of the aromatic ring with nitric acid, -72, -65